Isomers, calculated (gas phase, 298.15 K)

**C16H22 (±0.011 eV)**

| isomer | enthalpy above the lowest of these (eV) |
| --- | --- |
| C[C@H]1CC[C@H](c2ccccc2)C[C@H]1C1CC1 | 0.064 |
| C[C@H]1CC[C@H](c2ccccc2)C[C@@H]1C1CC1 | 0.000 |
| C[C@H]1CC[C@@H](c2ccccc2)C[C@@H]1C1CC1 | 0.100 |
| C[C@H]1CC[C@@H](c2ccccc2)C[C@H]1C1CC1 | 0.065 |

**C10H11ClFN7O4S (±0.015 eV)**

| isomer | enthalpy above the lowest of these (eV) |
| --- | --- |
| CO/C(F)=C(\NNCO)c1nc(Oc2nnsn2)c(Cl)nc1CO | 0.000 |
| CO/C(F)=C(/NNCO)c1nc(Oc2nnsn2)c(Cl)nc1CO | 0.031 |

**C13H8BN5O2S2 (±0.014 eV)**

| isomer | enthalpy above the lowest of these (eV) |
| --- | --- |
| OB(O)c1nsnc1/C=C\c1nccc2cnc3sncc3c12 | 0.000 |
| OB(O)c1nsnc1/C=C/c1nccc2cnc3sncc3c12 | 0.107 |

**C7H13NO2S (±0.02 eV)**

| isomer | enthalpy above the lowest of these (eV) |
| --- | --- |
| C/N=C(\CC1CC1)S(C)(=O)=O | 2.053 |
| COC(=O)[C@H]1CCC[C@H](S)N1 | 0.000 |
| CS[C@H]1C[C@@H](NC(C)=O)CO1 | 0.073 |

**C7H10N4O (±0.01 eV)**

| isomer | enthalpy above the lowest of these (eV) |
| --- | --- |
| NC/C=C/N(O)c1cccnn1 | 0.000 |
| NC/C=C\N(O)c1cccnn1 | 0.080 |

**C3H8N2S (±0.013 eV)**

| isomer | enthalpy above the lowest of these (eV) |
| --- | --- |
| N=C(S)CCN | 0.000 |
| CS[C@H]1N[C@@H]1N | 0.878 |
| NC[C@H]1N[C@@H]1S | 0.898 |
| CS[N@]1C[C@H]1N | 1.322 |
| C/N=N/CSC | 1.190 |

**C14H24N4O2 (±0.013 eV)**

| isomer | enthalpy above the lowest of these (eV) |
| --- | --- |
| N#C[C@H]1N[C@H](CN[C@@]23OCC[C@H]2C[C@@H]3CO)C[C@H]1CN | 1.300 |
| N#C[C@H]1N[C@H](CN[C@@]23OCC[C@@H]2C[C@H]3CO)C[C@H]1CN | 0.000 |

**C12H23F3N4O (±0.013 eV)**

| isomer | enthalpy above the lowest of these (eV) |
| --- | --- |
| CC(C)(C)[C@]1(NN)CCN[C@H]2N[C@@H](OC(F)(F)F)C[C@H]21 | 0.112 |
| CC(C)(C)[C@]1(NN)CCN[C@H]2N[C@H](OC(F)(F)F)C[C@@H]21 | 0.262 |
| CC(C)(C)[C@]1(NN)CCN[C@H]2N[C@H](OC(F)(F)F)C[C@H]21 | 0.000 |
| CC(C)(C)[C@]1(NN)CCN[C@H]2N[C@@H](OC(F)(F)F)C[C@@H]21 | 0.285 |